## Calculated bond dissociation enthalpy by substituent (isolated molecules, 298.15 K, from a machine-learned potential, ±0.6 kcal/mol)

| substituent | molecule | product | bond dissociation enthalpy (kcal/mol) |
| --- | --- | --- | --- |
| nitro | CP(C)CC(N)(O)[N+](=O)[O-] | [CH2]P(C)C + N[C](O)[N+](=O)[O-] | 66.4 |
| isopropenyl | C=C(C)C(N)(O)CP(C)C | C=C(C)[C](N)O + [CH2]P(C)C | 67.7 |
| 4-cyanophenyl | CP(C)CC(N)(O)c1ccc(C#N)cc1 | [CH2]P(C)C + N#Cc1ccc([C](N)O)cc1 | 68.1 |
| 2-furyl | CP(C)CC(N)(O)c1ccco1 | [CH2]P(C)C + N[C](O)c1ccco1 | 69.5 |
| H | CP(C)CC(N)O | [CH2]P(C)C + N[CH]O | 82.2 |
| hydroxy | CP(C)CC(N)(O)O | [CH2]P(C)C + N[C](O)O | 84.0 |

| substituent | molecule | product | bond dissociation enthalpy (kcal/mol) |
| --- | --- | --- | --- |
| phenyl | CC(C)(C)CCc1cccc(-c2ccccc2)c1 | CC(C)(C)[CH]Cc1cccc(-c2ccccc2)c1 + [H] | 99.5 |
| hydroxymethyl | CC(C)(C)CCc1cccc(CO)c1 | CC(C)(C)[CH]Cc1cccc(CO)c1 + [H] | 99.6 |
| vinyl | C=Cc1cccc(CCC(C)(C)C)c1 | C=Cc1cccc(C[CH]C(C)(C)C)c1 + [H] | 99.6 |
| trifluoromethyl | CC(C)(C)CCc1cccc(C(F)(F)F)c1 | CC(C)(C)[CH]Cc1cccc(C(F)(F)F)c1 + [H] | 99.7 |
| methoxy | COc1cccc(CCC(C)(C)C)c1 | COc1cccc(C[CH]C(C)(C)C)c1 + [H] | 99.7 |
| chloro | CC(C)(C)CCc1cccc(Cl)c1 | CC(C)(C)[CH]Cc1cccc(Cl)c1 + [H] | 99.7 |
| formyl | CC(C)(C)CCc1cccc(C=O)c1 | CC(C)(C)[CH]Cc1cccc(C=O)c1 + [H] | 99.8 |
| acetamido | CC(=O)Nc1cccc(CCC(C)(C)C)c1 | CC(=O)Nc1cccc(C[CH]C(C)(C)C)c1 + [H] | 99.8 |